# Enthalpies of isomers, computed (isolated molecules, 298.15 K)

## C4H9ClOS2 (±0.18 kcal/mol)

isomer	relative enthalpy (kcal/mol)
CSC[C@H](Cl)[S@](C)=O	0.2
CSC[C@H](Cl)[S@@](C)=O	0.0

## C17H13N3 (±0.3 kcal/mol)

isomer	relative enthalpy (kcal/mol)
C#C/C(=N/c1cc(C#C)cc(CC)c1)c1ccncn1	3.7
C#C/C(=N\c1cc(C#C)cc(CC)c1)c1ccncn1	0.0

## C6H12N2O2S (±0.5 kcal/mol)

isomer	relative enthalpy (kcal/mol)
CS/C=N/OC(=O)CN(C)C	60.3
CC(=O)NCC(=O)SCCN	0.0

## C7H11O4P (±0.5 kcal/mol)

isomer	relative enthalpy (kcal/mol)
CP(C)C(=O)CCC(=O)C(=O)O	38.5
CP(C)C(=O)CC(=O)CC(=O)O	35.3
CO[P@](C)(=O)OCc1ccco1	0.0